**Geometry (calculated, isolated molecules, Å, at the energy minimum)**

16
C6H7NS2
C -0.201 1.018 1.658
C -0.142 -0.110 -0.663
C 1.175 -1.576 -1.888
C 0.525 -1.303 -0.652
H -0.542 2.181 3.665
S -0.868 2.488 2.403
H 1.355 -0.535 -3.819
S 0.024 0.683 -2.180
H 1.748 -2.468 -2.086
C 0.987 -0.586 -2.808
C -0.895 0.518 0.441
H -1.788 1.065 0.161
H 0.872 0.903 1.713
H -1.839 -0.085 2.146
H 0.532 -1.949 0.212
N -0.943 -0.242 1.696

Structure: S[C@H]1N[C@@H]1c1cccs1

42
C15H19F2N3O2S
C -0.156 1.112 2.560
F -2.748 -1.111 1.229
H 1.297 2.095 1.378
N 0.730 3.195 3.054
H 1.626 0.445 3.160
H 1.284 -4.459 -4.711
H -0.286 3.777 0.393
H -2.240 -2.618 -3.110
C 0.813 -3.690 -4.116
H 3.016 -2.099 -0.691
F -3.012 1.027 1.593
H -0.616 -0.809 2.032
H 3.291 -0.447 -0.110
C 2.553 -1.130 -0.527
H -1.571 3.105 1.397
C -0.570 -3.664 -3.973
C -2.566 0.119 0.684
C 1.009 -1.708 -2.737
C -0.801 1.756 -0.133
C -1.100 -0.678 -1.767
H -3.167 0.198 -0.216
H 2.664 -2.695 -3.659
H -1.595 1.995 -0.837
H 0.661 2.428 5.023
N 0.812 0.846 3.614
C -1.165 -2.663 -3.218
C 1.593 -2.708 -3.517
H -1.182 -4.413 -4.453
C -0.626 2.875 0.902
O -2.014 -0.010 -2.182
H -0.109 3.656 3.386
N -0.266 0.039 1.601
C 1.161 2.208 4.082
S 2.041 -0.409 -2.104
H -1.111 1.357 3.043
C -0.382 -1.701 -2.582
H 0.121 1.664 -0.711
C -1.068 0.353 0.439
O -0.636 -0.661 -0.508
C 0.376 2.370 1.906
H 2.236 2.261 4.241
H 1.704 -1.207 0.146

Structure: CSc1ccccc1C(=O)O[C@]1(C(F)F)CC[C@H]2NCN[C@@H]2N1

21
C9H10O2
H 0.337 -2.747 -0.067
H -2.163 2.610 1.357
H 1.471 -0.831 1.187
O 1.410 0.701 3.242
H -0.230 0.821 -2.437
H -0.496 2.450 3.232
O -2.142 1.050 -0.674
C -1.299 0.978 0.204
H 0.626 -2.764 -1.807
C -0.147 -0.891 -1.093
C -0.202 -0.033 0.141
C -1.358 1.889 1.367
H 1.737 -1.911 -0.747
C 0.667 -0.108 1.164
C 0.602 0.789 2.332
C -0.472 1.803 2.367
C 0.379 -0.065 -2.271
H -1.177 -1.172 -1.323
C 0.686 -2.151 -0.909
H 0.365 -0.663 -3.181
H 1.408 0.246 -2.084

Structure: CC(C)C1=CC(=O)C=CC1=O

24
C6H12ClF3OSi
C 1.004 -0.963 2.612
F -1.483 2.612 -2.810
H 0.077 2.713 -0.899
H -1.466 -2.397 1.108
H 1.314 1.560 0.951
Cl -0.874 1.998 1.642
H 1.076 1.321 -1.396
C 0.350 1.185 0.602
H 0.972 -1.336 -1.390
H -1.839 -1.266 -0.200
H 1.033 -2.026 2.854
C 1.385 -1.476 -0.391
H 2.394 -1.059 -0.377
C 0.198 1.633 -0.828
H 2.022 -0.577 2.685
C -1.246 1.307 -2.644
C -1.443 -1.347 0.811
Si 0.294 -0.697 0.909
F -0.247 0.992 -3.481
F -2.321 0.637 -3.013
O -0.966 0.990 -1.375
H 1.472 -2.550 -0.217
H 0.398 -0.463 3.368
H -2.102 -0.793 1.479

Structure: C[Si](C)(C)[C@H](Cl)COC(F)(F)F

16
C3H9N3O
N -1.881 0.657 -0.135
C -0.614 0.936 -0.823
H -0.215 1.865 -0.418
H 0.821 0.493 2.692
H -2.502 1.450 -0.214
N 0.451 0.667 1.768
O 1.572 -1.915 -1.125
H 1.759 -2.355 -1.957
C 0.823 -0.425 0.877
H -0.558 0.706 1.842
H 0.444 -1.408 1.181
H -2.344 -0.124 -0.582
C 0.350 -0.170 -0.527
H -0.705 1.030 -1.906
N 0.691 -0.892 -1.526
H 1.909 -0.515 0.854

Structure: NCC(CN)=NO

38
C13H20N2OS2
N 0.123 -1.597 -0.280
C 3.733 -0.114 1.852
H -2.587 1.232 1.041
C 0.888 -1.391 -1.386
C -2.217 0.584 0.241
H 1.392 2.275 -0.476
H -2.832 0.541 -3.446
H -1.291 -2.288 1.740
H -0.358 1.889 1.994
H 1.235 3.534 0.731
O 1.441 -0.331 -1.641
S 1.147 -0.603 2.056
H 1.994 -2.663 -2.674
C -2.553 -0.859 0.610
H -2.625 -0.846 -2.372
H 2.184 2.075 2.470
H 3.267 2.322 1.108
H 2.492 0.076 0.190
H -2.552 -1.499 -0.272
H 0.341 -2.353 -3.193
C -0.669 0.699 0.212
C 2.327 1.856 1.410
C -0.167 -0.655 0.798
C -2.369 0.201 -2.523
H -1.290 0.314 -2.611
H -0.321 0.761 -0.815
C -1.397 -1.222 1.532
N 4.724 -0.447 2.347
H -1.502 -0.706 2.487
H -0.913 2.753 0.570
C -0.221 1.979 0.913
C 1.196 2.454 0.584
C 2.483 0.344 1.246
H -0.142 -2.550 -0.099
S -3.045 1.245 -1.220
H -3.527 -0.943 1.086
H 0.643 -3.502 -1.880
C 0.969 -2.566 -2.329

Structure: CS[C@H]1CC[C@]2(NC(C)=O)S[C@H](C#N)CCC[C@H]12